Reaction enthalpies from bond strengths (computed, isolated molecules, 298.15 K, bond dissociation enthalpies in kcal/mol, ±0.6 kcal/mol)

CON1CCC(S(C)(=O)=O)CC1=O + [H][H] → C + CS(=O)(=O)C1CCN(O)C(=O)C1; broken C-O in CON1CCC(S(C)(=O)=O)CC1=O 60.1, H-H in [H][H] 104.1; formed C-H in C 104.7, O-H in CS(=O)(=O)C1CCN(O)C(=O)C1 84.3; ΔH 164.2 - 189.0 = -24.8 kcal/mol

CON1CCC(SC)CC1=O + CCl → COC + CSC1CCN(Cl)C(=O)C1; broken O-N in CON1CCC(SC)CC1=O 60.3, C-Cl in CCl 83.6; formed O-C in COC 83.5, N-Cl in CSC1CCN(Cl)C(=O)C1 63.2; ΔH 143.9 - 146.7 = -2.8 kcal/mol

CON1CCC([N+](=O)[O-])CC1=O + O → CON1CCC(O)CC1=O + O=[NH+][O-]; broken C-N in CON1CCC([N+](=O)[O-])CC1=O 60.5, O-H in O 118.6; formed C-O in CON1CCC(O)CC1=O 95.9, N-H in O=[NH+][O-] 70.4; ΔH 179.1 - 166.3 = 12.8 kcal/mol

CON1CCCCC1=O + OO → O + CON1CCC(O)CC1=O; broken H-C in CON1CCCCC1=O 99.3, O-O in OO 50.1; formed H-O in O 118.6, C-O in CON1CCC(O)CC1=O 95.9; ΔH 149.4 - 214.5 = -65.1 kcal/mol